Bond dissociation enthalpies (computed, gas phase, 298.15 K, from a machine-learned potential, ±0.5 kcal/mol)

**CC(=O)c1ccnc(C2CO2)n1**

bond,radicals formed,bond dissociation enthalpy (kcal/mol)
C-H,CC(=O)c1[c]cnc(C2CO2)n1 + [H] (hydrogen atom),116.7
C-C,CC(=O)c1ccn[c]n1 + [CH]1CO1,107.5
C-H,CC(=O)c1c[c]nc(C2CO2)n1 + [H] (hydrogen atom),107.3
C-H,CC(=O)c1ccnc(C2[CH]O2)n1 + [H] (hydrogen atom),105.0
C-H,CC(=O)c1ccnc([C]2CO2)n1 + [H] (hydrogen atom),97.9
C-H,[CH2]C(=O)c1ccnc(C2CO2)n1 + [H] (hydrogen atom),95.4
C-C,C[C]=O (acetyl radical) + [c]1ccnc(C2CO2)n1,92.3
C-C,[CH3] (methyl radical) + O=[C]c1ccnc(C2CO2)n1,89.8

**C#CCCP**

bond,radicals formed,bond dissociation enthalpy (kcal/mol)
C-H,[C]#CCCP + [H] (hydrogen atom),133.3
C-C,[C]#C + [CH2]CP,123.0
C-H,C#CC[CH]P + [H] (hydrogen atom),97.2
C-H,C#C[CH]CP + [H] (hydrogen atom),87.5
P-H,C#CCC[PH] + [H] (hydrogen atom),82.1
C-C,C#C[CH2] + [CH2]P,74.3
C-P,C#CC[CH2] + [PH2],71.4

**c1ccc(CNCC2CC2)cc1**

bond,radicals formed,bond dissociation enthalpy (kcal/mol)
C-H,[c]1ccc(CNCC2CC2)cc1 + [H] (hydrogen atom),112.7
C-H,[c]1cccc(CNCC2CC2)c1 + [H] (hydrogen atom),112.4
C-H,[c]1ccccc1CNCC1CC1 + [H] (hydrogen atom),112.4
C-H,[CH]1CC1CNCc1ccccc1 + [H] (hydrogen atom),108.9
C-H,c1ccc(CNC[C]2CC2)cc1 + [H] (hydrogen atom),106.8
C-C,[c]1ccccc1 (phenyl radical) + [CH2]NCC1CC1,95.0
N-H,c1ccc(C[N]CC2CC2)cc1 + [H] (hydrogen atom),94.9
C-C,[CH2]NCc1ccccc1 + [CH]1CC1,91.6
C-H,[CH](NCc1ccccc1)C1CC1 + [H] (hydrogen atom),91.4
C-H,[CH](NCC1CC1)c1ccccc1 + [H] (hydrogen atom),83.8
C-N,[NH]Cc1ccccc1 + [CH2]C1CC1,81.0
C-N,[CH2]c1ccccc1 (benzyl radical) + [NH]CC1CC1,70.7